A distorted molecule, computed positions (Å), displacements from the relaxed shape (Å), forces (eV/Å, ±0.009) and work on the way back, half of force times distance (eV). Atoms in the order of the SMILES, hydrogens last

OCc1cc(CF)no1

| atom | x (Å) | y (Å) | z (Å) | dx (Å) | dy (Å) | dz (Å) | Fx (eV/Å) | Fy (eV/Å) | Fz (eV/Å) | work (eV) |
| --- | --- | --- | --- | --- | --- | --- | --- | --- | --- | --- |
| O1 | -2.898 | 0.641 | -1.047 | 0.013 | -0.008 | -0.012 | -1.408 | 1.536 | 7.656 | 0.061 |
| C2 | -2.464 | -0.349 | -0.051 | -0.120 | -0.091 | 0.059 | 4.589 | 4.731 | -1.585 | 0.537 |
| C3 | -0.827 | -0.255 | -0.207 | 0.029 | -0.029 | -0.080 | -7.503 | 0.647 | 4.360 | 0.293 |
| C4 | -0.022 | 0.178 | 0.746 | -0.117 | 0.007 | -0.005 | 2.391 | 1.361 | 2.179 | 0.141 |
| C5 | 1.178 | 0.110 | 0.038 | -0.133 | 0.165 | -0.011 | 4.988 | -2.050 | -1.985 | 0.490 |
| C6 | 2.717 | 0.221 | 0.375 | 0.008 | 0.048 | -0.132 | -4.372 | -3.559 | 5.352 | 0.456 |
| F7 | 2.792 | 1.331 | 1.045 | -0.046 | -0.136 | 0.065 | 1.214 | 4.989 | 1.183 | 0.329 |
| N8 | 1.060 | -0.426 | -1.167 | -0.041 | 0.111 | -0.018 | 0.301 | 1.002 | 0.426 | -0.046 |
| O9 | -0.308 | -0.586 | -1.282 | -0.031 | 0.077 | -0.018 | 0.762 | -1.670 | -3.943 | 0.041 |
| H10 | -2.801 | 0.331 | -1.844 | -0.187 | -0.074 | 0.071 | 0.884 | -2.783 | -6.593 | 0.214 |
| H11 | -2.563 | -1.335 | -0.334 | 0.123 | -0.056 | -0.035 | -1.773 | -2.121 | 0.063 | 0.051 |
| H12 | -2.666 | 0.151 | 0.928 | 0.025 | 0.108 | 0.053 | -0.333 | -1.434 | -0.804 | 0.103 |
| H13 | -0.089 | 0.536 | 1.795 | -0.050 | -0.046 | 0.061 | -0.556 | -0.427 | -1.241 | 0.014 |
| H14 | 2.957 | -0.472 | 1.307 | -0.008 | 0.028 | -0.017 | -0.689 | -0.180 | -2.289 | -0.020 |
| H15 | 3.465 | 0.041 | -0.286 | 0.067 | 0.011 | 0.035 | 1.506 | -0.043 | -2.781 | -0.002 |

Sum of the work: 2.662 eV. Energy above the relaxed shape: 2.820 eV